One bond to hydrogen stretched or pressed: computed positions (Å) and forces (kJ/mol/Å, ±0.9); atoms in the order of the SMILES, hydrogens last

molecule,bond,relaxed length (Å),length (Å),"force on H, away from its neighbour (kJ/mol/Å)",energy above the relaxed shape (kJ/mol)
CC(=O)OCOO,C1–H10,1.083,1.409,-457.7,100.3
C[C@@H](O[N+](=O)[O-])c1ccccc1,C1–H15,1.087,1.196,-258.6,15.6
C=C[C@@H](CC#N)N/C=C/C(=C)C,C12–H24,1.090,1.419,-423.9,94.5
C=C=CC#N,C3–H8,1.081,1.406,-454.0,100.1

CC(=O)OCOO

Positions:
C1 -1.731 1.053 0.822
C2 -0.614 0.139 0.431
O3 -0.245 -0.813 1.080
O4 -0.063 0.510 -0.732
C5 0.985 -0.316 -1.275
O6 2.140 -0.302 -0.514
O7 2.229 -1.528 0.251
H8 -1.347 2.067 0.913
H9 -2.491 1.057 0.044
H10 -2.282 0.626 2.047
H11 0.627 -1.334 -1.399
H12 1.210 0.168 -2.220
H13 1.456 -1.425 0.836

Forces:
C1 -149.3 -112.9 327.1
C2 -4.2 -25.4 34.0
O3 3.7 2.1 -6.8
O4 -9.2 10.3 2.7
C5 4.7 -3.3 -1.2
O6 -1.6 -0.5 0.2
O7 -0.6 1.5 -0.5
H8 -8.2 -2.0 23.4
H9 -13.9 -8.1 18.4
H10 179.3 138.4 -397.7
H11 -1.0 0.1 0.6
H12 -0.5 0.1 0.1
H13 0.5 -0.5 -0.4

C[C@@H](O[N+](=O)[O-])c1ccccc1

Positions:
C1 -0.862 1.897 1.376
C2 -1.137 0.604 0.634
O3 -1.942 1.031 -0.497
N4 -2.548 -0.028 -1.192
O5 -2.485 -1.129 -0.705
O6 -3.077 0.327 -2.208
C7 0.112 -0.096 0.174
C8 0.479 -1.313 0.740
C9 1.650 -1.948 0.341
C10 2.452 -1.375 -0.640
C11 2.084 -0.163 -1.214
C12 0.920 0.477 -0.806
H13 -0.307 2.589 0.745
H14 -0.263 1.678 2.258
H15 -1.888 2.412 1.713
H16 -1.736 -0.068 1.246
H17 -0.160 -1.771 1.483
H18 1.924 -2.897 0.779
H19 3.355 -1.875 -0.959
H20 2.703 0.283 -1.980
H21 0.630 1.416 -1.259

Forces:
C1 -197.8 97.7 65.7
C2 -12.0 5.1 2.6
O3 0.4 -1.1 0.2
N4 -1.7 -3.0 -3.1
O5 -0.1 2.4 0.0
O6 1.7 0.5 2.8
C7 1.8 0.2 1.5
C8 1.9 0.4 -0.6
C9 -0.1 -0.7 -2.4
C10 -2.3 0.1 2.4
C11 0.1 0.4 0.2
C12 1.5 1.8 -1.8
H13 -7.9 3.4 2.3
H14 -8.2 3.5 2.2
H15 222.6 -110.1 -72.1
H16 0.5 -0.2 -1.0
H17 -1.1 -0.1 1.0
H18 0.1 0.6 1.0
H19 1.4 0.1 -0.3
H20 -0.8 0.1 0.0
H21 -0.1 -0.9 -0.5

C=C[C@@H](CC#N)N/C=C/C(=C)C

Positions:
C1 -2.264 0.265 1.602
C2 -1.926 0.947 0.510
C3 -1.539 0.304 -0.793
C4 -2.544 0.644 -1.903
C5 -2.525 2.075 -2.209
N6 -2.451 3.209 -2.422
N7 -0.215 0.678 -1.248
C8 0.916 0.240 -0.575
C9 0.982 -0.751 0.332
C10 2.228 -1.216 0.927
C11 2.221 -2.222 1.818
C12 3.514 -0.550 0.531
H13 -2.535 0.766 2.519
H14 -2.273 -0.818 1.606
H15 -1.910 2.032 0.526
H16 -1.557 -0.781 -0.676
H17 -3.549 0.364 -1.594
H18 -2.287 0.096 -2.809
H19 -0.152 1.633 -1.572
H20 1.816 0.749 -0.890
H21 0.081 -1.249 0.664
H22 1.298 -2.706 2.106
H23 3.136 -2.577 2.270
H24 3.475 0.840 0.813
H25 3.699 -0.660 -0.539
H26 4.351 -0.984 1.070

Forces:
C1 0.7 -1.9 -2.3
C2 -1.1 1.5 3.8
C3 0.6 -3.0 -2.5
C4 1.7 2.1 -1.6
C5 -0.6 0.2 -0.2
N6 0.1 -1.2 0.4
N7 -1.1 3.1 -0.3
C8 -0.4 0.8 -2.7
C9 -1.5 -2.4 -0.3
C10 1.8 39.2 -1.3
C11 11.1 -0.7 2.9
C12 -22.1 320.7 72.4
H13 0.0 0.7 0.7
H14 -0.4 0.5 0.1
H15 0.2 0.0 -0.7
H16 0.1 0.9 0.6
H17 -1.4 -0.5 0.7
H18 -0.2 0.1 0.7
H19 0.4 -3.3 1.1
H20 0.9 0.3 1.6
H21 -0.5 -0.6 -0.2
H22 -0.4 -1.5 -3.0
H23 -1.8 1.9 1.3
H24 14.4 -415.0 -85.4
H25 -2.7 32.3 5.0
H26 2.0 25.6 9.2

C=C=CC#N

Positions:
C1 -1.338 -0.751 0.729
C2 -0.192 -0.357 0.256
C3 0.969 0.035 -0.220
C4 1.103 1.241 -0.978
N5 1.245 2.211 -1.595
H6 -1.664 -0.442 1.712
H7 -1.987 -1.390 0.147
H8 2.132 -0.723 0.000

Forces:
C1 -12.6 -4.3 8.8
C2 64.5 -1.6 -13.4
C3 303.1 -209.9 65.2
C4 21.7 -39.6 19.6
N5 -0.6 10.0 -5.9
H6 -0.4 0.0 -1.6
H7 -0.8 0.0 -0.9
H8 -375.0 245.6 -71.9